**Conformers (calculated, isolated molecules, atoms numbered as in the SMILES, hydrogens last, machine-learned potential, ±0.1 kcal/mol)**

**COC(=O)/C=C/[C@H](O)B(O)O**

conformer: shape | energy above the lowest (kcal/mol)
1: C1-O2-C3-O4 -1°; O2-C3-C5-C6 -177°; C5-C6-C7-O8 -140°; C6-C7-O8-H18 -139°; C6-C7-B9-O10 -41°; hydrogen bond O8-H···O11 2.18 Å | 0.00
2: C1-O2-C3-O4 0°; O2-C3-C5-C6 -5°; C5-C6-C7-O8 -144°; C6-C7-O8-H18 -138°; C6-C7-B9-O10 139°; hydrogen bond O8-H···O10 2.17 Å | 0.40
3: C1-O2-C3-O4 0°; O2-C3-C5-C6 -1°; C5-C6-C7-O8 -138°; C6-C7-O8-H18 -45°; C6-C7-B9-O10 -41°; hydrogen bond O11-H···O8 2.22 Å | 2.86
4: C1-O2-C3-O4 0°; O2-C3-C5-C6 -179°; C5-C6-C7-O8 -137°; C6-C7-O8-H18 -115°; C6-C7-B9-O10 -68°; hydrogen bond O8-H···O11 2.15 Å | 3.96

**COC(=O)/C=C\[C@H](O)[C@H]1CO1**

1: C1-O2-C3-O4 1°; O2-C3-C5-C6 168°; C5-C6-C7-O8 -158°; C6-C7-O8-H18 -164°; C6-C7-C9-C10 85°; hydrogen bond O8-H···O11 2.18 Å | 0.00
2: C1-O2-C3-O4 0°; O2-C3-C5-C6 -171°; C5-C6-C7-O8 -62°; C6-C7-O8-H18 69°; C6-C7-C9-C10 -135°; hydrogen bond O8-H···O4 1.90 Å | 1.27
3: C1-O2-C3-O4 0°; O2-C3-C5-C6 179°; C5-C6-C7-O8 45°; C6-C7-O8-H18 -59°; C6-C7-C9-C10 -139°; hydrogen bond O8-H···O4 1.81 Å | 1.86
4: C1-O2-C3-O4 -1°; O2-C3-C5-C6 -175°; C5-C6-C7-O8 39°; C6-C7-O8-H18 -57°; C6-C7-C9-C10 -139°; hydrogen bond O8-H···O4 1.79 Å | 1.89
5: C1-O2-C3-O4 -1°; O2-C3-C5-C6 -11°; C5-C6-C7-O8 -156°; C6-C7-O8-H18 -165°; C6-C7-C9-C10 86°; hydrogen bond O8-H···O11 2.20 Å | 1.90

**COC(=O)/C=C/[C@H](O)OC(C)=O**

1: C1-O2-C3-O4 0°; O2-C3-C5-C6 0°; C5-C6-C7-O8 -10°; C6-C7-O8-H19 171°; C6-C7-O9-C10 -173°; hydrogen bond O8-H···O12 2.16 Å | 0.00
2: C1-O2-C3-O4 0°; O2-C3-C5-C6 -177°; C5-C6-C7-O8 -122°; C6-C7-O8-H19 173°; C6-C7-O9-C10 -176°; hydrogen bond O8-H···O12 2.15 Å | 0.19
3: C1-O2-C3-O4 0°; O2-C3-C5-C6 1°; C5-C6-C7-O8 -18°; C6-C7-O8-H19 -58°; C6-C7-O9-C10 70°; hydrogen bond O8-H···O12 2.07 Å | 1.91
4: C1-O2-C3-O4 0°; O2-C3-C5-C6 180°; C5-C6-C7-O8 -11°; C6-C7-O8-H19 -56°; C6-C7-O9-C10 -86° | 2.97